Conformers (computed, isolated molecules, atoms numbered as in the SMILES, hydrogens last, ±0.1 kcal/mol)

NCc1cnnc2c1N[C@@H]2CCCc1cccc2c1SCC2

conformer  shape                                                                                                    energy above the lowest (kcal/mol)
1          H23-N1-C2-C3 173°; N1-C2-C3-C4 134°; N9-C10-C11-C12 177°; C10-C11-C12-C13 75°; C11-C12-C13-C14 63°       0.00
2          H23-N1-C2-C3 -59°; N1-C2-C3-C4 -179°; N9-C10-C11-C12 82°; C10-C11-C12-C13 -73°; C11-C12-C13-C14 -60°     0.44
3          H23-N1-C2-C3 65°; N1-C2-C3-C4 -173°; N9-C10-C11-C12 -162°; C10-C11-C12-C13 -77°; C11-C12-C13-C14 64°     0.75
4          H23-N1-C2-C3 -173°; N1-C2-C3-C4 -132°; N9-C10-C11-C12 -169°; C10-C11-C12-C13 -64°; C11-C12-C13-C14 -58°  1.28
5          H23-N1-C2-C3 -174°; N1-C2-C3-C4 29°; N9-C10-C11-C12 179°; C10-C11-C12-C13 76°; C11-C12-C13-C14 61°       1.50

N#CC[C@@]1(NN)CCc2ccccc2[C@@H](Br)[C@@H]1Br

conformer  shape                                                  energy above the lowest (kcal/mol)
1          C2-C3-C4-N5 55°; C3-C4-N5-N6 46°; C4-N5-N6-H22 144°    0.00
2          C2-C3-C4-N5 92°; C3-C4-N5-N6 -63°; C4-N5-N6-H22 150°   1.34
3          C2-C3-C4-N5 174°; C3-C4-N5-N6 52°; C4-N5-N6-H22 -99°   1.90
4          C2-C3-C4-N5 -63°; C3-C4-N5-N6 74°; C4-N5-N6-H22 -87°   3.82
5          C2-C3-C4-N5 -180°; C3-C4-N5-N6 -61°; C4-N5-N6-H22 92°  4.48

N#CC[C@@]1(NN)CCc2ccccc2[C@@H](Br)[C@H]1Br

conformer  shape                                                    energy above the lowest (kcal/mol)
1          C2-C3-C4-N5 54°; C3-C4-N5-N6 53°; C4-N5-N6-H22 146°      0.00
2          C2-C3-C4-N5 -61°; C3-C4-N5-N6 -172°; C4-N5-N6-H22 -143°  1.62
3          C2-C3-C4-N5 -59°; C3-C4-N5-N6 178°; C4-N5-N6-H22 -97°    2.68
4          C2-C3-C4-N5 75°; C3-C4-N5-N6 -72°; C4-N5-N6-H22 -96°     5.00
5          C2-C3-C4-N5 -83°; C3-C4-N5-N6 55°; C4-N5-N6-H22 84°      5.46